Interaction energies of ClC1CC1 and CC#N, Cl···H (computed, isolated molecules, molecules kept rigid in the shapes that they have in contact, zero with the same shapes far apart, from a machine-learned potential, ±0.004 eV):

| distance (Å) | energy (eV) |
| --- | --- |
| 2.41 | -0.089 |
| 2.61 | -0.159 |
| 2.81 | -0.175 |
| 3.01 | -0.166 |
| 3.21 | -0.148 |
| 3.51 | -0.118 |
| 3.81 | -0.092 |
| 4.31 | -0.061 |
| 4.81 | -0.041 |
| 5.81 | -0.021 |
| 6.81 | -0.012 |
| 8.81 | -0.005 |